Reaction enthalpies from bond strengths (calculated, isolated molecules, 298.15 K, bond dissociation enthalpies in kcal/mol, machine-learned potential, ±0.5 kcal/mol)

CP(C)C1(C)CCC1 + chlorine, ClCl -> hydrogen chloride, Cl + CP(C)C1(CCl)CCC1; broken H-C in CP(C)C1(C)CCC1 98.9, Cl-Cl in chlorine, ClCl 57.8; formed H-Cl in hydrogen chloride, Cl 103.0, C-Cl in CP(C)C1(CCl)CCC1 82.5; ΔH 156.7 - 185.5 = -28.8 kcal/mol

CC1CCCC(C#N)C1 + hydrogen fluoride, F -> fluoromethane, CF + cyanocyclohexane, N#CC1CCCCC1; broken C-C in CC1CCCC(C#N)C1 89.5, F-H in hydrogen fluoride, F 136.3; formed C-F in fluoromethane, CF 110.3, C-H in cyanocyclohexane, N#CC1CCCCC1 99.3; ΔH 225.8 - 209.6 = 16.2 kcal/mol

O=[N+]([O-])c1c[nH]nn1 + ammonia, N -> N[N+](=O)[O-] + c1c[nH]nn1; broken N-C in O=[N+]([O-])c1c[nH]nn1 73.9, N-H in ammonia, N 107.2; formed N-N in N[N+](=O)[O-] 51.5, C-H in c1c[nH]nn1 120.0; ΔH 181.1 - 171.5 = 9.6 kcal/mol

O=C(Br)CC(F)F + ammonia, N -> NCC(=O)Br + FCF; broken C-C in O=C(Br)CC(F)F 88.1, N-H in ammonia, N 107.2; formed C-N in NCC(=O)Br 82.6, C-H in FCF 101.6; ΔH 195.3 - 184.2 = 11.1 kcal/mol

CC(=N)OCC(C)=O + hydrogen chloride, Cl -> CC(=N)OC(Cl)C(C)=O + hydrogen, [H][H]; broken C-H in CC(=N)OCC(C)=O 89.9, Cl-H in hydrogen chloride, Cl 103.0; formed C-Cl in CC(=N)OC(Cl)C(C)=O 72.3, H-H in hydrogen, [H][H] 104.1; ΔH 192.9 - 176.4 = 16.5 kcal/mol